**Bond dissociation enthalpy by substituent, calculated (isolated molecules, 298.15 K, from a machine-learned potential, ±0.4 kcal/mol)**

substituent,molecule,product,bond dissociation enthalpy (kcal/mol)
hydroxy,OCC(O)CO,O[CH]C(O)CO + [H],93.7
hydroxymethyl,OCCC(O)CO,O[CH]C(O)CCO + [H],94.3
ethyl,CCCC(O)CO,CCCC(O)[CH]O + [H],94.5
mercapto,OCC(O)CS,O[CH]C(O)CS + [H],94.5
tert-butyl,CC(C)(C)CC(O)CO,CC(C)(C)CC(O)[CH]O + [H],94.6
methyl,CCC(O)CO,CCC(O)[CH]O + [H],94.6
cyclopropyl,OCC(O)CC1CC1,O[CH]C(O)CC1CC1 + [H],94.8
isopropyl,CC(C)CC(O)CO,CC(C)CC(O)[CH]O + [H],94.8
nitro,O=[N+]([O-])CC(O)CO,O=[N+]([O-])CC(O)[CH]O + [H],94.8
bromo,OCC(O)CBr,O[CH]C(O)CBr + [H],94.9
benzyl,OCC(O)CCc1ccccc1,O[CH]C(O)CCc1ccccc1 + [H],95.0
formyl,O=CCC(O)CO,O=CCC(O)[CH]O + [H],95.0
carboxy,O=C(O)CC(O)CO,O=C(O)CC(O)[CH]O + [H],95.1
aminomethyl,NCCC(O)CO,NCCC(O)[CH]O + [H],95.1
chloro,OCC(O)CCl,O[CH]C(O)CCl + [H],95.1
ethynyl,C#CCC(O)CO,C#CCC(O)[CH]O + [H],95.2
fluoro,OCC(O)CF,O[CH]C(O)CF + [H],95.2
methylthio,CSCC(O)CO,CSCC(O)[CH]O + [H],95.3
methoxy,COCC(O)CO,COCC(O)[CH]O + [H],95.3
dimethylamino,CN(C)CC(O)CO,CN(C)CC(O)[CH]O + [H],95.3
acetyl,CC(=O)CC(O)CO,CC(=O)CC(O)[CH]O + [H],95.4
methoxycarbonyl,COC(=O)CC(O)CO,COC(=O)CC(O)[CH]O + [H],95.4
vinyl,C=CCC(O)CO,C=CCC(O)[CH]O + [H],95.4
methylsulfonyl,CS(=O)(=O)CC(O)CO,CS(=O)(=O)CC(O)[CH]O + [H],95.4
amino,NCC(O)CO,NCC(O)[CH]O + [H],95.4
phenyl,OCC(O)Cc1ccccc1,O[CH]C(O)Cc1ccccc1 + [H],95.6
carbamoyl,NC(=O)CC(O)CO,NC(=O)CC(O)[CH]O + [H],95.6
acetoxy,CC(=O)OCC(O)CO,CC(=O)OCC(O)[CH]O + [H],96.3
H,CC(O)CO,CC(O)[CH]O + [H],96.3
cyano,N#CCC(O)CO,N#CCC(O)[CH]O + [H],96.4
trifluoromethyl,OCC(O)CC(F)(F)F,O[CH]C(O)CC(F)(F)F + [H],96.4
acetamido,CC(=O)NCC(O)CO,CC(=O)NCC(O)[CH]O + [H],96.6

substituent,molecule,product,bond dissociation enthalpy (kcal/mol)
bromo,CC(CS)CBr,C[CH]CBr + [CH2]S,79.9
tert-butyl,CC(CS)CC(C)(C)C,C[CH]CC(C)(C)C + [CH2]S,80.1
methylsulfonyl,CC(CS)CS(C)(=O)=O,C[CH]CS(C)(=O)=O + [CH2]S,80.6
methylthio,CSCC(C)CS,C[CH]CSC + [CH2]S,81.6
mercapto,CC(CS)CS,C[CH]CS + [CH2]S,81.6
isopropyl,CC(C)CC(C)CS,C[CH]CC(C)C + [CH2]S,81.7
chloro,CC(CS)CCl,C[CH]CCl + [CH2]S,81.7
ethyl,CCCC(C)CS,C[CH]CCC + [CH2]S,81.7
hydroxymethyl,CC(CS)CCO,C[CH]CCO + [CH2]S,81.7
methyl,CCC(C)CS,C[CH]CC + [CH2]S,81.8
aminomethyl,CC(CS)CCN,C[CH]CCN + [CH2]S,81.8
trifluoromethyl,CC(CS)CC(F)(F)F,C[CH]CC(F)(F)F + [CH2]S,81.9
H,CC(C)CS,C[CH]C + [CH2]S,82.0
benzyl,CC(CS)CCc1ccccc1,C[CH]CCc1ccccc1 + [CH2]S,82.3
cyclopropyl,CC(CS)CC1CC1,C[CH]CC1CC1 + [CH2]S,82.5
formyl,CC(CS)CC=O,C[CH]CC=O + [CH2]S,82.6
carboxy,CC(CS)CC(=O)O,C[CH]CC(=O)O + [CH2]S,82.8
hydroxy,CC(CO)CS,C[CH]CO + [CH2]S,82.9
acetyl,CC(=O)CC(C)CS,C[CH]CC(C)=O + [CH2]S,82.9
nitro,CC(CS)C[N+](=O)[O-],C[CH]C[N+](=O)[O-] + [CH2]S,82.9
methoxycarbonyl,COC(=O)CC(C)CS,C[CH]CC(=O)OC + [CH2]S,82.9
fluoro,CC(CF)CS,C[CH]CF + [CH2]S,83.0
vinyl,C=CCC(C)CS,C=CC[CH]C + [CH2]S,83.0
acetoxy,CC(=O)OCC(C)CS,C[CH]COC(C)=O + [CH2]S,83.1
dimethylamino,CC(CS)CN(C)C,C[CH]CN(C)C + [CH2]S,83.1
carbamoyl,CC(CS)CC(N)=O,C[CH]CC(N)=O + [CH2]S,83.2
amino,CC(CN)CS,C[CH]CN + [CH2]S,83.4
phenyl,CC(CS)Cc1ccccc1,C[CH]Cc1ccccc1 + [CH2]S,83.4
methoxy,COCC(C)CS,C[CH]COC + [CH2]S,83.6
ethynyl,C#CCC(C)CS,C#CC[CH]C + [CH2]S,83.9
cyano,CC(CS)CC#N,C[CH]CC#N + [CH2]S,84.1
acetamido,CC(=O)NCC(C)CS,C[CH]CNC(C)=O + [CH2]S,84.6

substituent,molecule,product,bond dissociation enthalpy (kcal/mol)
dimethylamino,Cc1cnc(N(C)C)cn1,Cc1[c]nc(N(C)C)cn1 + [H],106.4
cyclopropyl,Cc1cnc(C2CC2)cn1,Cc1[c]nc(C2CC2)cn1 + [H],106.7
aminomethyl,Cc1cnc(CN)cn1,Cc1[c]nc(CN)cn1 + [H],106.7
benzyl,Cc1cnc(Cc2ccccc2)cn1,Cc1[c]nc(Cc2ccccc2)cn1 + [H],106.8
methylthio,CSc1cnc(C)cn1,CSc1cnc(C)[c]n1 + [H],107.4
trifluoromethyl,Cc1cnc(C(F)(F)F)cn1,Cc1[c]nc(C(F)(F)F)cn1 + [H],107.6
methylsulfonyl,Cc1cnc(S(C)(=O)=O)cn1,Cc1[c]nc(S(C)(=O)=O)cn1 + [H],108.0
carboxy,Cc1cnc(C(=O)O)cn1,Cc1[c]nc(C(=O)O)cn1 + [H],108.6